# Bond dissociation enthalpies of CCCNC(=O)OCOC, computed (isolated molecules, 298.15 K, ±0.5 kcal/mol)

bond,radicals formed,bond dissociation enthalpy (kcal/mol)
C-C,methyl radical ([CH3]) + [CH2]CNC(=O)OCOC,90.8
C-C,ethyl radical ([CH2]C) + [CH2]NC(=O)OCOC,83.3
C-N,[CH2]CC + COCOC([NH])=O,97.4
C-N,CCC[NH] + COCO[C]=O,101.3
C-O,CCCN[C]=O + COC[O],96.7
C-O,CCCNC([O])=O + [CH2]OC,90.1
C-O,[CH2]OC(=O)NCCC + methoxy radical (C[O]),89.4
C-O,CCCNC(=O)OC[O] + methyl radical ([CH3]),82.7
C-H,[CH2]CCNC(=O)OCOC + hydrogen atom ([H]),101.5
C-H,C[CH]CNC(=O)OCOC + hydrogen atom ([H]),100.2
C-H,CC[CH]NC(=O)OCOC + hydrogen atom ([H]),95.2
N-H,CCC[N]C(=O)OCOC + hydrogen atom ([H]),108.4
C-H,CCCNC(=O)O[CH]OC + hydrogen atom ([H]),98.9
C-H,[CH2]OCOC(=O)NCCC + hydrogen atom ([H]),97.3